## Bond dissociation enthalpies, calculated (isolated molecules, 298.15 K, ±2 kJ/mol)

### NC(=O)CCCCC(=O)O

bond: radicals formed, bond dissociation enthalpy (kJ/mol)
- C-N: [NH2] + O=[C]CCCCC(=O)O, 415.1
- C-C: N[C]=O + [CH2]CCCC(=O)O, 368.4
- C-C: [CH2]C(N)=O + [CH2]CCC(=O)O, 364.5
- C-C: [CH2]CC(N)=O + [CH2]CC(=O)O, 377.8
- C-C: [CH2]CCC(N)=O + [CH2]C(=O)O, 364.1
- C-C: [CH2]CCCC(N)=O + O=[C]O, 393.0
- C-O: NC(=O)CCCC[C]=O + [OH], 459.5
- N-H: [NH]C(=O)CCCCC(=O)O + [H], 472.0
- C-H: NC(=O)[CH]CCCC(=O)O + [H], 392.2
- C-H: NC(=O)C[CH]CCC(=O)O + [H], 413.4
- C-H: NC(=O)CC[CH]CC(=O)O + [H], 409.8
- C-H: NC(=O)CCC[CH]C(=O)O + [H], 389.3
- O-H: NC(=O)CCCCC([O])=O + [H], 457.5

### CC#CCC(OC)(OC)OC(C)=O

- C-C: [CH3] + [C]#CCC(OC)(OC)OC(C)=O, 525.8
- C-C: [C]#CC + [CH2]C(OC)(OC)OC(C)=O, 521.4
- C-C: [CH2]C#CC + CO[C](OC)OC(C)=O, 323.3
- C-O: CC#CC[C](OC)OC(C)=O + C[O], 383.6
- C-O: CC#CCC([O])(OC)OC(C)=O + [CH3], 360.2
- C-O: CC#CC[C](OC)OC + CC([O])=O, 379.6
- C-O: CC#CCC([O])(OC)OC + C[C]=O, 415.9
- C-C: CC#CCC(OC)(OC)O[C]=O + [CH3], 381.4
- C-H: [CH2]C#CCC(OC)(OC)OC(C)=O + [H], 380.3
- C-H: CC#C[CH]C(OC)(OC)OC(C)=O + [H], 378.5
- C-H: [CH2]OC(CC#CC)(OC)OC(C)=O + [H], 408.6
- C-H: [CH2]C(=O)OC(CC#CC)(OC)OC + [H], 412.4

### Cc1nc(C(F)(F)F)co1

- C-C: [CH3] + FC(F)(F)c1co[c]n1, 483.3
- C-C: Cc1n[c]co1 + F[C](F)F, 483.3
- C-F: Cc1nc([C](F)F)co1 + [F], 506.8
- C-H: [CH2]c1nc(C(F)(F)F)co1 + [H], 383.3
- C-H: Cc1nc(C(F)(F)F)[c]o1 + [H], 512.9

### O=C1OC(c2ccccc2)CC1C1CC1

- C-C: O=C1O[CH]CC1C1CC1 + [c]1ccccc1, 424.7
- C-C: O=C1[CH]CC(c2ccccc2)O1 + [CH]1CC1, 392.8
- C-H: O=C1O[C](c2ccccc2)CC1C1CC1 + [H], 354.3
- C-H: O=C1OC(c2[c]cccc2)CC1C1CC1 + [H], 471.8
- C-H: O=C1OC(c2c[c]ccc2)CC1C1CC1 + [H], 472.5
- C-H: O=C1OC(c2cc[c]cc2)CC1C1CC1 + [H], 473.5
- C-H: O=C1OC(c2ccccc2)[CH]C1C1CC1 + [H], 417.4
- C-H: O=C1OC(c2ccccc2)C[C]1C1CC1 + [H], 368.3
- C-H: O=C1OC(c2ccccc2)CC1[C]1CC1 + [H], 442.1
- C-H: O=C1OC(c2ccccc2)CC1C1[CH]C1 + [H], 456.0

### FC(F)CCCC(F)F

- C-F: [F] + F[CH]CCCC(F)F, 509.5
- C-C: F[CH]F + [CH2]CCC(F)F, 399.6
- C-C: [CH2]C(F)F + [CH2]CC(F)F, 383.1
- C-H: F[C](F)CCCC(F)F + [H], 423.4
- C-H: FC(F)[CH]CCC(F)F + [H], 425.5
- C-H: FC(F)C[CH]CC(F)F + [H], 415.7

### NCC(CC(=O)O)Cc1ccc(Cl)cc1

- C-N: [NH2] + [CH2]C(CC(=O)O)Cc1ccc(Cl)cc1, 361.7
- C-C: [CH2]N + O=C(O)C[CH]Cc1ccc(Cl)cc1, 343.0
- C-C: NC[CH]Cc1ccc(Cl)cc1 + [CH2]C(=O)O, 358.6
- C-C: [CH2]C(CN)Cc1ccc(Cl)cc1 + O=[C]O, 389.1
- C-O: NCC(C[C]=O)Cc1ccc(Cl)cc1 + [OH], 456.7
- C-C: NC[CH]CC(=O)O + [CH2]c1ccc(Cl)cc1, 317.5
- C-C: [CH2]C(CN)CC(=O)O + Clc1cc[c]cc1, 435.1
- C-Cl: NCC(CC(=O)O)Cc1cc[c]cc1 + [Cl], 405.5
- N-H: [NH]CC(CC(=O)O)Cc1ccc(Cl)cc1 + [H], 413.1
- C-H: N[CH]C(CC(=O)O)Cc1ccc(Cl)cc1 + [H], 387.8
- C-H: NC[C](CC(=O)O)Cc1ccc(Cl)cc1 + [H], 402.4
- C-H: NCC([CH]C(=O)O)Cc1ccc(Cl)cc1 + [H], 398.1
- O-H: NCC(CC([O])=O)Cc1ccc(Cl)cc1 + [H], 458.0
- C-H: NCC([CH]c1ccc(Cl)cc1)CC(=O)O + [H], 370.7
- C-H: NCC(CC(=O)O)Cc1[c]cc(Cl)cc1 + [H], 468.8
- C-H: NCC(CC(=O)O)Cc1c[c]c(Cl)cc1 + [H], 475.6